Vibrations, calculated (gas phase, harmonic):

CS(=O)(=O)CBF, C2H6BFO2S

Frequencies (harmonic, cm-1): 12, 104, 132, 207, 278, 297, 345, 357, 500, 530, 594, 768, 785, 932, 944, 980, 991, 1123, 1123, 1182, 1188, 1355, 1373, 1378, 1407, 1463, 1464, 2695, 3050, 3063, 3112, 3169, 3176
Zero-point energy: 57.3 kcal/mol
Entropy at 298.15 K (vibrations below 60 cm^-1 counted as 60): 375.2 J/(mol K)
Rotational constants (GHz): 4.503, 1.243, 1.222

CC(=O)N[C@H](Cl)CCO, C5H10ClNO2

Frequencies (harmonic, cm-1): 56, 63, 74, 87, 133, 202, 245, 272, 310, 363, 404, 451, 546, 581, 616, 670, 713, 848, 901, 985, 997, 1029, 1060, 1072, 1117, 1163, 1232, 1262, 1271, 1303, 1326, 1369, 1399, 1409, 1462, 1468, 1479, 1496, 1527, 1552, 1766, 3035, 3054, 3054, 3087, 3113, 3130, 3150, 3167, 3606, 3861
Zero-point energy: 98.0 kcal/mol
Entropy at 298.15 K (vibrations below 60 cm^-1 counted as 60): 432.2 J/(mol K)
Rotational constants (GHz): 1.750, 0.954, 0.731

CN(c1ccc2ccccc2c1)[C@]1(C(F)(F)F)NCC[C@@H]1F, C16H16F4N2

Frequencies (harmonic, cm-1): 29, 32, 50, 70, 77, 138, 157, 175, 187, 197, 207, 224, 250, 294, 311, 328, 349, 369, 374, 402, 425, 458, 471, 483, 500, 528, 536, 557, 581, 587, 598, 633, 684, 697, 741, 759, 775, 783, 784, 837, 852, 875, 880, 908, 912, 944, 963, 971, 974, 985, 997, 1002, 1036, 1041, 1061, 1100, 1117, 1144, 1147, 1157, 1158, 1168, 1182, 1193, 1210, 1226, 1231, 1238, 1254, 1270, 1289, 1303, 1314, 1342, 1354, 1372, 1384, 1399, 1400, 1416, 1467, 1470, 1474, 1479, 1501, 1505, 1529, 1530, 1547, 1618, 1641, 1676, 2994, 3025, 3083, 3099, 3108, 3113, 3146, 3154, 3174, 3175, 3178, 3186, 3194, 3195, 3206, 3583
Zero-point energy: 187.9 kcal/mol
Entropy at 298.15 K (vibrations below 60 cm^-1 counted as 60): 573.6 J/(mol K)
Rotational constants (GHz): 0.591, 0.178, 0.162